Calculated heats of reaction (isolated molecules, 298.15 K, ±1.7 to 4 kJ/mol)

reaction	ΔH (kJ/mol)	Gibbs energy of reaction (kJ/mol)	log10 K
C=CCC=COP(=O)(OC)OC + hydrogen chloride, Cl → C=CCC(Cl)COP(=O)(OC)OC	-66.0	-20.7	3.6
C=CCC=COP(=O)(OC)OC + hydrogen, [H][H] → CCCC=COP(=O)(OC)OC	-130.0	-93.9	16.5
C=CCC=COP(=O)(OC)OC + 1,3-butadiene, C=CC=C → COP(=O)(OC)OC=CCC1CC=CCC1	-166.6	-104.0	18.2
C=CCC=COP(=O)(OC)OC + 1,3-butadiene, C=CC=C → C=CCC1CC=CCC1OP(=O)(OC)OC	-180.8	-118.0	20.7
C=CCC=COP(=O)(OC)OC + hydrogen, [H][H] → C=CCCCOP(=O)(OC)OC	-122.4	-85.2	14.9
C=CCC=COP(=O)(OC)OC + water, O → C=CCCC(O)OP(=O)(OC)OC	-86.1	-36.7	6.4
C=CCC=COP(=O)(OC)OC + hydrogen bromide, Br → COP(=O)(OC)OC=CCCCBr	-76.3	-30.0	5.3
C=CCC=COP(=O)(OC)OC + bromine, BrBr → C=CCC(Br)C(Br)OP(=O)(OC)OC	-117.3	-65.8	11.5
C=CCC=CSC + hydrogen, [H][H] → C=CCCCSC	-115.9	-78.6	13.8
C=CCC=CSC + hydrogen bromide, Br → CSC=CCCCBr	-74.2	-27.2	4.8
C=CCC=CSC + chlorine, ClCl → C=CC(Cl)C=CSC + hydrogen chloride, Cl	-124.4	-121.5	21.3
C=CCC=CSC + hydrogen peroxide, OO → C=CCC=CS(C)=O + water, O	-214.9	-207.4	36.3
C=CCC=CSC + hydrogen chloride, Cl → C=CCCC(Cl)SC	-61.7	-15.1	2.6
C=CCC=CSC + hydrogen chloride, Cl → CSC=CCCCCl	-64.8	-18.6	3.3
C=CCC=CSC + hydrogen, [H][H] → CCCC=CSC	-127.9	-90.6	15.9
C=CCC=Cc1ccc(F)cc1 + water, O → C=CCCC(O)c1ccc(F)cc1	-34.9	15.2	-2.7
C=CCC=Cc1ccc(F)cc1 + chlorine, ClCl → C=CCC=Cc1ccc(F)cc1Cl + hydrogen chloride, Cl	-118.6	-115.5	20.2
C=CCC=Cc1ccc(F)cc1 + bromine, BrBr → C=CCC(Br)C(Br)c1ccc(F)cc1	-112.5	-60.9	10.7
C=CCC=Cc1ccc(F)cc1 + methane, C → C=CCC=C + Cc1ccc(F)cc1	29.6	19.8	-3.5
C=CCC=Cc1ccc(F)cc1 + 1,3-butadiene, C=CC=C → Fc1ccc(C=CCC2CC=CCC2)cc1	-168.4	-104.2	18.3
C=CCC=Cc1ccc(F)cc1 + hydrogen chloride, Cl → CC(Cl)CC=Cc1ccc(F)cc1	-76.0	-29.4	5.2
C=CCC=Cc1ccc(F)cc1 + 1,3-butadiene, C=CC=C → C=CCC1CC=CCC1c1ccc(F)cc1	-157.3	-93.6	16.4
C=CCC=Cc1ccc(F)cc1 + water, O → OCCCC=Cc1ccc(F)cc1	-37.6	11.8	-2.1
C=CCC=O + bromine, BrBr → O=CCC(Br)CBr	-121.8	-71.6	12.5
C=CCC=O + hydrogen, [H][H] → CCCC=O	-131.2	-93.6	16.4
C=CCC=O + methane, C → ethylene, C=C + propanal, CCC=O	14.8	13.1	-2.3
C=CCC=O + methanol, CO → C=CCC(O)OC	-57.9	-2.0	0.3
C=CCC=O + 1,3-butadiene, C=CC=C → O=CCC1CC=CCC1	-170.5	-106.7	18.7
C=CCC=O + hydrogen chloride, Cl → O=CCCCCl	-69.7	-22.8	4.0
C=CCC=O + hydroxylamine, NO → C=CCC=NO + water, O	-55.8	-48.8	8.6
C=CCC=O + hydrogen, [H][H] → C=CCCO	-77.8	-38.8	6.8
C=CCCC(C)=O + hydrogen bromide, Br → CC(=O)CCCCBr	-72.8	-27.6	4.8
C=CCCC(C)=O + methane, C → C=CCCC=O + ethane, CC	42.0	40.2	-7.0
C=CCCC(C)=O + hydroxylamine, NO → C=CCCC(C)=NO + water, O	-43.3	-37.1	6.5
C=CCCC(C)=O + bromine, BrBr → CC(=O)CCC(Br)CBr	-127.9	-78.4	13.7
C=CCCC(C)=O + hydrogen, [H][H] → CCCCC(C)=O	-126.0	-90.1	15.8
C=CCCC(C)=O + methylamine, CN → C=CCCC(C)=NC + water, O	0.8	4.2	-0.7
C=CCCC(C)=O + hydrogen chloride, Cl → CC(=O)CCCCCl	-61.8	-15.6	2.7
C=CCCC(C)=O + methane, C → 1-butene, C=CCC + acetone, CC(C)=O	12.2	3.1	-0.5
C=CCCC=CC#CC + chlorine, ClCl → C=CC(Cl)CC=CC#CC + hydrogen chloride, Cl	-128.9	-124.3	21.8
C=CCCC=CC#CC + 1,3-butadiene, C=CC=C → CC#CC=CCCC1CC=CCC1	-165.7	-101.2	17.7
C=CCCC=CC#CC + water, O → CC#CC=CCCC(C)O	-52.8	-1.1	0.2
C=CCCC=CC#CC + hydrogen chloride, Cl → CC#CC=CCCC(C)Cl	-76.9	-30.0	5.3
C=CCCC=CC#CC + hydrogen bromide, Br → C=CCCCC(Br)C#CC	-51.8	-4.1	0.7
C=CCCC=CC#CC + bromine, BrBr → CC#CC=CCCC(Br)CBr	-131.8	-78.6	13.8
C=CCCC=CC#CC + 1,3-butadiene, C=CC=C → C=CCCC1CC=CCC1C#CC	-153.9	-89.8	15.7
C=CCCC=CC#CC + hydrogen chloride, Cl → CC#CC=CCCCCCl	-63.8	-16.3	2.9